Reaction enthalpies from bond strengths, computed (gas phase, 298.15 K, bond dissociation enthalpies in kJ/mol, machine-learned potential, ±2 kJ/mol):

CC(=O)OC(=O)CCC(=O)C#N + hydrogen, [H][H] -> N#CC(=O)CCC=O + acetic acid, CC(=O)O
Broken: C-O in CC(=O)OC(=O)CCC(=O)C#N 380, H-H in hydrogen, [H][H] 435
Formed: C-H in N#CC(=O)CCC=O 380, O-H in acetic acid, CC(=O)O 457
ΔH = 815 - 837 = -22 kJ/mol

CC(=O)OC(=O)CCC(=O)C(F)F + hydrogen, [H][H] -> O=C(O)CCC(=O)C(F)F + acetaldehyde, CC=O
Broken: O-C in CC(=O)OC(=O)CCC(=O)C(F)F 383, H-H in hydrogen, [H][H] 435
Formed: O-H in O=C(O)CCC(=O)C(F)F 464, C-H in acetaldehyde, CC=O 373
ΔH = 818 - 837 = -19 kJ/mol

CC(C)(C)C(=O)CCC(=O)[SiH3] + hydrogen bromide, Br -> CC(C)(C)Br + O=CCCC(=O)[SiH3]
Broken: C-C in CC(C)(C)C(=O)CCC(=O)[SiH3] 342, Br-H in hydrogen bromide, Br 365
Formed: C-Br in CC(C)(C)Br 297, C-H in O=CCCC(=O)[SiH3] 378
ΔH = 707 - 675 = 32 kJ/mol